Vibrations, computed (gas phase, harmonic)

**CN[C@@H]1C[C@@H](C(=O)[C@H]2CC[C@H]3OCS[C@@H]3C2)CCCC[C@H]1[N+](=O)[O-], C17H28N2O4S**

Harmonic vibrations (cm^-1): 18, 22, 33, 54, 74, 80, 89, 101, 109, 133, 149, 178, 184, 190, 217, 231, 238, 258, 272, 289, 295, 315, 342, 354, 357, 386, 392, 417, 427, 440, 463, 492, 504, 527, 558, 576, 593, 678, 715, 728, 738, 750, 766, 771, 783, 814, 826, 847, 866, 890, 899, 915, 938, 948, 957, 962, 968, 976, 982, 1034, 1041, 1055, 1058, 1073, 1081, 1105, 1107, 1118, 1123, 1127, 1136, 1146, 1150, 1152, 1170, 1187, 1191, 1202, 1219, 1225, 1226, 1231, 1241, 1274, 1280, 1293, 1300, 1302, 1326, 1328, 1332, 1337, 1344, 1349, 1362, 1368, 1378, 1380, 1387, 1393, 1394, 1403, 1408, 1412, 1418, 1418, 1427, 1464, 1482, 1486, 1491, 1494, 1498, 1499, 1505, 1508, 1514, 1518, 1523, 1529, 1616, 1755, 2952, 2958, 3016, 3024, 3030, 3034, 3038, 3039, 3040, 3045, 3047, 3053, 3053, 3063, 3066, 3070, 3082, 3083, 3086, 3093, 3093, 3094, 3100, 3106, 3125, 3134, 3143, 3506
Zero-point energy: 283.3 kcal/mol
Entropy at 298.15 K (vibrations below 60 cm^-1 counted as 60): 665.4 J/(mol K)
Rotational constants (GHz): 0.481, 0.105, 0.094

**CN[C@@H]1C[C@@H](C(=O)O)c2ncncc2[C@@H]1CCO, C12H17N3O3**

Harmonic vibrations (cm^-1): 37, 62, 69, 90, 99, 108, 132, 166, 194, 201, 224, 270, 274, 302, 319, 348, 362, 387, 394, 429, 483, 485, 515, 566, 613, 628, 662, 697, 746, 757, 779, 806, 843, 850, 868, 889, 901, 955, 962, 999, 1011, 1032, 1038, 1088, 1098, 1109, 1131, 1150, 1152, 1174, 1183, 1193, 1213, 1216, 1226, 1245, 1253, 1268, 1281, 1308, 1311, 1322, 1349, 1366, 1369, 1380, 1406, 1424, 1434, 1449, 1462, 1467, 1475, 1486, 1495, 1502, 1511, 1526, 1532, 1611, 1621, 1831, 2914, 2985, 3025, 3038, 3039, 3047, 3069, 3082, 3091, 3102, 3130, 3137, 3156, 3198, 3487, 3507, 3857
Zero-point energy: 184.5 kcal/mol
Entropy at 298.15 K (vibrations below 60 cm^-1 counted as 60): 540.4 J/(mol K)
Rotational constants (GHz): 0.551, 0.373, 0.243

**CN[C@@H]1C[C@@H](C(=O)O)c2ncncc2[C@H]1CCO, C12H17N3O3**

Harmonic vibrations (cm^-1): 28, 56, 63, 73, 83, 106, 125, 137, 165, 210, 243, 259, 260, 268, 279, 332, 357, 382, 397, 439, 468, 497, 530, 556, 570, 618, 650, 714, 745, 757, 805, 820, 835, 855, 864, 901, 944, 959, 981, 1009, 1019, 1037, 1044, 1076, 1090, 1111, 1129, 1138, 1154, 1171, 1186, 1195, 1214, 1223, 1227, 1242, 1251, 1267, 1282, 1293, 1304, 1326, 1348, 1353, 1363, 1388, 1396, 1403, 1439, 1462, 1465, 1474, 1488, 1496, 1497, 1502, 1511, 1528, 1535, 1610, 1624, 1825, 2949, 2976, 2991, 3020, 3034, 3039, 3044, 3071, 3086, 3098, 3120, 3130, 3155, 3198, 3381, 3518, 3857
Zero-point energy: 184.0 kcal/mol
Entropy at 298.15 K (vibrations below 60 cm^-1 counted as 60): 550.2 J/(mol K)
Rotational constants (GHz): 0.454, 0.334, 0.304

**CN[C@@H]1C[C@H](C(=O)O)c2ncncc2[C@@H]1CCO, C12H17N3O3**

Harmonic vibrations (cm^-1): 45, 54, 76, 99, 109, 152, 167, 184, 201, 216, 218, 280, 286, 294, 343, 365, 389, 416, 445, 484, 489, 515, 553, 596, 625, 650, 678, 713, 726, 771, 793, 810, 848, 858, 868, 902, 920, 950, 961, 973, 1009, 1012, 1044, 1080, 1105, 1128, 1130, 1144, 1165, 1170, 1179, 1201, 1210, 1221, 1226, 1250, 1260, 1284, 1290, 1301, 1325, 1339, 1356, 1365, 1383, 1385, 1395, 1400, 1442, 1462, 1464, 1483, 1484, 1487, 1492, 1499, 1517, 1533, 1538, 1607, 1618, 1825, 2975, 3003, 3026, 3033, 3038, 3048, 3058, 3067, 3084, 3113, 3124, 3130, 3196, 3200, 3398, 3516, 3562
Zero-point energy: 185.0 kcal/mol
Entropy at 298.15 K (vibrations below 60 cm^-1 counted as 60): 526.5 J/(mol K)
Rotational constants (GHz): 0.560, 0.401, 0.261